Electron affinities of radicals (computed, isolated molecules, 298.15 K, ±2 kJ/mol)

| radical | anion | electron affinity (kJ/mol) |
| --- | --- | --- |
| C#CCCSSC[CH]C(=O)O | C#CCCSSC[CH-]C(=O)O | 233.9 |
| [C]#CCCSSCOC(F)(F)F | [C-]#CCCSSCOC(F)(F)F | 315.2 |
| [C]#CCCSSCCC#C | [C-]#CCCSSCCC#C | 320.3 |
| [C]#CCCSSCc1ccc(OC)cc1 | [C-]#CCCSSCc1ccc(OC)cc1 | 322.3 |
| [C]#CCCSSCCC(=O)O | [C-]#CCCSSCCC(=O)O | 324.5 |
| [C]#CCCSSCC(F)F | [C-]#CCCSSCC(F)F | 331.0 |
| C#CCCSSCCC([O])=O | C#CCCSSCCC(=O)[O-] | 366.2 |